Calculated electron affinities of radicals (isolated molecules, 298.15 K, from a machine-learned potential, ±3 kJ/mol)

radical: anion, electron affinity (kJ/mol)
[CH2]C(=O)Nc1cccc2cc(C(N)=O)[nH]c12: [CH2-]C(=O)Nc1cccc2cc(C(N)=O)[nH]c12, 224.3
CC(=O)[N]c1cccc2cc(C(N)=O)[nH]c12: CC(=O)[N-]c1cccc2cc(C(N)=O)[nH]c12, 292.4
CC(=O)Nc1cccc2c1[N]C(C(N)=O)=C2: CC(=O)Nc1cccc2cc(C(N)=O)[n-]c12, 298.0
CC(=O)Nc1cccc2cc(C([NH])=O)[nH]c12: CC(=O)Nc1cccc2cc(C([NH-])=O)[nH]c12, 323.1